Bonds broken and formed, computed (isolated molecules, 298.15 K, bond dissociation enthalpies in kJ/mol, ±1.9 kJ/mol)

CC(Cl)Br + bromine (BrBr) → hydrogen bromide (Br) + ClC(Br)CBr: ΔH -33.5 kJ/mol
  broken: H-C in CC(Cl)Br 423.3, Br-Br in bromine (BrBr) 192.5
  formed: H-Br in hydrogen bromide (Br) 364.7, C-Br in ClC(Br)CBr 284.6

CC(Cl)C(C)(C)C + ammonia (N) → methylamine (CN) + CC(C)(C)CCl: ΔH 51.0 kJ/mol
  broken: C-C in CC(Cl)C(C)(C)C 366.0, N-H in ammonia (N) 448.6
  formed: C-N in methylamine (CN) 352.4, C-H in CC(C)(C)CCl 411.2

CC(Cl)C1CC1 + hydrogen sulfide (S) → CC(S)Cl + cyclopropane (C1CC1): ΔH 38.1 kJ/mol
  broken: C-C in CC(Cl)C1CC1 407.7, S-H in hydrogen sulfide (S) 380.5
  formed: C-S in CC(S)Cl 295.4, C-H in cyclopropane (C1CC1) 454.7

CC(Cl)CS(C)(=O)=O + ammonia (N) → CC(N)CS(C)(=O)=O + hydrogen chloride (Cl): ΔH 3.6 kJ/mol
  broken: C-Cl in CC(Cl)CS(C)(=O)=O 342.4, N-H in ammonia (N) 448.6
  formed: C-N in CC(N)CS(C)(=O)=O 356.3, Cl-H in hydrogen chloride (Cl) 431.1

CC(Cl)OC(F)(F)F + methane (C) → ethane (CC) + FC(F)(F)OCCl: ΔH 35.1 kJ/mol
  broken: C-C in CC(Cl)OC(F)(F)F 387.4, C-H in methane (C) 438.0
  formed: C-C in ethane (CC) 376.5, C-H in FC(F)(F)OCCl 413.8

CC(Cl)[N+](=O)[O-] + bromine (BrBr) → bromomethane (CBr) + O=[N+]([O-])C(Cl)Br: ΔH 27.2 kJ/mol
  broken: C-C in CC(Cl)[N+](=O)[O-] 366.1, Br-Br in bromine (BrBr) 192.5
  formed: C-Br in bromomethane (CBr) 293.5, C-Br in O=[N+]([O-])C(Cl)Br 237.9

CC(Cl)c1ccc(C#N)cc1 + hydrogen bromide (Br) → CC(Br)c1ccc(C#N)cc1 + hydrogen chloride (Cl): ΔH -9.1 kJ/mol
  broken: C-Cl in CC(Cl)c1ccc(C#N)cc1 295.9, Br-H in hydrogen bromide (Br) 364.7
  formed: C-Br in CC(Br)c1ccc(C#N)cc1 238.6, Cl-H in hydrogen chloride (Cl) 431.1